Isomers (calculated, gas phase, 298.15 K)

C2H5BO (±0.2 kcal/mol)

| isomer | relative enthalpy (kcal/mol) |
| --- | --- |
| CBC=O | 0.0 |
| BCC=O | 0.9 |

C10H7NO (±0.5 kcal/mol)

| isomer | relative enthalpy (kcal/mol) |
| --- | --- |
| O=Cc1ccc2ccccc2n1 | 0.0 |
| O=Cc1ccc2cccnc2c1 | 0.4 |
| O=Cc1ccc2ncccc2c1 | 0.5 |
| O=Cc1cccc2ncccc12 | 1.5 |
| O=Cc1ccc2ccncc2c1 | 1.7 |
| Cc1cc2ccc(C#N)cc2o1 | 5.2 |
| C=Cc1cc(C#N)cc(C=O)c1 | 21.5 |
| CC(=C=O)c1ccc(C#N)cc1 | 21.6 |
| C#Cc1ccc2cc(N)oc2c1 | 40.1 |
| N#CC=C=COc1ccccc1 | 59.1 |
| C=CC#Cc1ccncc1C=O | 59.2 |
| N#CCC#COc1ccccc1 | 67.2 |

C10H19N (±0.2 kcal/mol)

| isomer | relative enthalpy (kcal/mol) |
| --- | --- |
| C=C(C)C/C(=N\C)C(C)(C)C | 0.0 |
| C=C(C)C/C(=N/C)C(C)(C)C | 6.3 |

C11H14FN9S (±0.3 kcal/mol)

| isomer | relative enthalpy (kcal/mol) |
| --- | --- |
| CN(N)c1ncnc(CS[C@H]2c3nncnc3NC[C@@H]2F)n1 | 0.0 |
| CN(N)c1ncnc(CS[C@H]2c3nncnc3NC[C@H]2F)n1 | 2.0 |